Computed heats of reaction (isolated molecules, 298.15 K, ±1 kcal/mol)

reaction: ΔH (kcal/mol); ΔG (kcal/mol)
CCOc1cccc(N(C(=O)c2nncc(C)n2)P(C)C)c1 + ClCl (chlorine) → CCOc1cccc(N(C(=O)c2nncc(C)n2)P(C)C)c1Cl + Cl (hydrogen chloride): -26.7; -25.9
CCOc1cccc(N(C(=O)c2nncc(C)n2)P(C)C)c1 + O[N+](=O)[O-] (nitric acid) → CCOc1cccc(N(C(=O)c2nnc([N+](=O)[O-])c(C)n2)P(C)C)c1 + O (water): -22.3; -20.2
CCOc1cccc(N(C(=O)c2nncc(C)n2)P(C)C)c1 + C (methane) → CC (ethane) + COc1cccc(N(C(=O)c2nncc(C)n2)P(C)C)c1: 5.8; 5.0
CCOc1cccc(N(C(=O)c2nncc(C)n2)P(C)C)c1 + C (methane) → CCOc1cccc(N(C=O)P(C)C)c1 + Cc1cnnc(C)n1: 1.2; -2.5
CCOc1cccc(NS(=O)(=O)c2nnn[nH]2)c1 + C (methane) → CC (ethane) + COc1cccc(NS(=O)(=O)c2nnn[nH]2)c1: 5.3; 4.3
CCOc1cccc(NS(=O)(=O)c2nnn[nH]2)c1 + ClCl (chlorine) → CCOc1cc(NS(=O)(=O)c2nnn[nH]2)ccc1Cl + Cl (hydrogen chloride): -27.6; -27.2
CCOc1cccc(NS(=O)(=O)c2nnn[nH]2)c1 + ClCl (chlorine) → O=S(=O)(Nc1cccc(OCCCl)c1)c1nnn[nH]1 + Cl (hydrogen chloride): -26.9; -26.2
CCOc1cccc(NS(=O)(=O)c2nnn[nH]2)c1 + ClCl (chlorine) → CCOc1cc(Cl)cc(NS(=O)(=O)c2nnn[nH]2)c1 + Cl (hydrogen chloride): -29.2; -28.7
CCOc1cccc(Nc2ccnnn2)c1 + O[N+](=O)[O-] (nitric acid) → CCOc1cccc(Nc2nnncc2[N+](=O)[O-])c1 + O (water): -25.4; -23.5
CCOc1cccc(Nc2ccnnn2)c1 + ClCl (chlorine) → CC(Cl)Oc1cccc(Nc2ccnnn2)c1 + Cl (hydrogen chloride): -32.1; -31.0
CCOc1cccc(Nc2ccnnn2)c1 + C (methane) → CC (ethane) + COc1cccc(Nc2ccnnn2)c1: 6.0; 5.1
CCOc1cccc(Nc2ccnnn2)c1 + O[N+](=O)[O-] (nitric acid) → CCOc1cc(Nc2ccnnn2)ccc1[N+](=O)[O-] + O (water): -24.3; -22.8
CCOc1cccc(OC(=O)c2cccnc2N)c1 + C (methane) → CC (ethane) + COc1cccc(OC(=O)c2cccnc2N)c1: 6.0; 5.1
CCOc1cccc(OC(=O)c2cccnc2N)c1 + O[N+](=O)[O-] (nitric acid) → CCOc1cccc(OC(=O)c2c([N+](=O)[O-])ccnc2N)c1 + O (water): -21.7; -19.7
CCOc1cccc(OC(=O)c2cccnc2N)c1 + ClCl (chlorine) → CCOc1ccc(Cl)c(OC(=O)c2cccnc2N)c1 + Cl (hydrogen chloride): -28.0; -27.1
CCOc1cccc(OC(=O)c2cccnc2N)c1 + ClCl (chlorine) → Nc1ncccc1C(=O)Oc1cccc(OCCCl)c1 + Cl (hydrogen chloride): -26.6; -25.6